Bond lengths and angles (computed, isolated molecules, atoms numbered as in the SMILES, hydrogens last)

C=C[C@@H]1O[C@@H]1O

bond    length (Å)
C1=C2   1.334
C2-C3   1.477
C3-O4   1.442
O4-C5   1.413
C5-O6   1.365
C5-C3   1.472
C1-H7   1.081
C1-H8   1.079
C2-H9   1.083
C3-H10  1.084
C5-H11  1.081
O6-H12  0.965

angle     value (degrees)
C1-C2-C3  123.8
C2-C3-O4  116.8
C2-C3-C5  120.0
O4-C3-C5  58.0
C3-O4-C5  62.0
O4-C5-O6  118.1
O4-C5-C3  59.9
O6-C5-C3  122.9

C=C[C@@H]1O[C@@H]1[S@@](C)=O

bond    length (Å)
C1=C2   1.330
C2-C3   1.478
C3-O4   1.435
O4-C5   1.416
C5-S6   1.799
S6-C7   1.796
S6=O8   1.482
C5-C3   1.469
C1-H9   1.081
C1-H10  1.079
C2-H11  1.083
C3-H12  1.085
C5-H13  1.088
C7-H14  1.087
C7-H15  1.089
C7-H16  1.089

angle     value (degrees)
C1-C2-C3  123.6
C2-C3-O4  117.6
C2-C3-C5  123.5
O4-C3-C5  58.3
C3-O4-C5  62.0
O4-C5-S6  116.2
O4-C5-C3  59.6
S6-C5-C3  120.9
C5-S6-C7  93.8
C5-S6-O8  104.9
C7-S6-O8  107.1

C=C[C@@H]1O[C@H]1[S@@](C)=O

bond    length (Å)
C1=C2   1.332
C2-C3   1.470
C3-O4   1.449
O4-C5   1.410
C5-S6   1.808
S6-C7   1.795
S6=O8   1.480
C5-C3   1.463
C1-H9   1.080
C1-H10  1.081
C2-H11  1.083
C3-H12  1.084
C5-H13  1.087
C7-H14  1.089
C7-H15  1.086
C7-H16  1.088

angle     value (degrees)
C1-C2-C3  122.3
C2-C3-O4  116.1
C2-C3-C5  121.4
O4-C3-C5  57.9
C3-O4-C5  61.5
O4-C5-S6  116.6
O4-C5-C3  60.5
S6-C5-C3  117.5
C5-S6-C7  94.5
C5-S6-O8  107.2
C7-S6-O8  106.8